Calculated enthalpies of homolysis (isolated molecules, 298.15 K, ±2 kJ/mol)

FC(F)(F)c1cn[nH]n1:

bond: radicals formed, enthalpy of homolysis (kJ/mol)
- C-C: F[C](F)F + [c]1cn[nH]n1, 479.2
- N-H: FC(F)(F)C1=N[N]N=C1 + [H], 481.1
- C-F: [F] + F[C](F)c1cn[nH]n1, 507.1
- C-H: FC(F)(F)c1[c]n[nH]n1 + [H], 508.4

CC(=O)NCC=CCCl:

- C-Cl: [CH2]C=CCNC(C)=O + [Cl], 292.8
- C-H: CC(=O)N[CH]C=CCCl + [H], 331.0
- C-N: CC([NH])=O + [CH2]C=CCCl, 336.7
- C-H: CC(=O)NCC=C[CH]Cl + [H], 353.6
- C-C: [CH3] + O=[C]NCC=CCCl, 370.6
- C-C: [CH2]NC(C)=O + [CH]=CCCl, 398.3
- C-N: C[C]=O + [NH]CC=CCCl, 404.1
- C-H: [CH2]C(=O)NCC=CCCl + [H], 412.1
- C-C: [CH]=CCNC(C)=O + [CH2]Cl, 416.8
- N-H: CC(=O)[N]CC=CCCl + [H], 453.0
- C-H: CC(=O)NCC=[C]CCl + [H], 456.3
- C-H: CC(=O)NC[C]=CCCl + [H], 458.7

C=COCC1CO1:

- C-O: C=C[O] + [CH2]C1CO1, 261.0
- C-C: [CH2]OC=C + [CH]1CO1, 392.4
- C-H: C=CO[CH]C1CO1 + [H], 397.2
- C-O: [CH]=C + [O]CC1CO1, 422.9
- C-H: C=COCC1[CH]O1 + [H], 433.0
- C-H: C=COC[C]1CO1 + [H], 435.8
- C-H: C=[C]OCC1CO1 + [H], 459.5
- C-H: [CH]=COCC1CO1 + [H], 472.0